Computed enthalpies of homolysis (isolated molecules, 298.15 K, from a machine-learned potential, ±0.02 eV):

**CC(=O)Oc1ccc(O)nc1**

bond,radicals formed,enthalpy of homolysis (eV)
C-C,[CH3] + O=[C]Oc1ccc(O)nc1,4.081
C-O,C[C]=O + [O]c1ccc(O)nc1,3.193
C-O,CC([O])=O + Oc1cc[c]cn1,4.346
C-O,CC(=O)Oc1cc[c]nc1 + [OH],4.984
C-H,[CH2]C(=O)Oc1ccc(O)nc1 + [H],4.288
C-H,CC(=O)Oc1[c]cc(O)nc1 + [H],4.937
C-H,CC(=O)Oc1c[c]c(O)nc1 + [H],4.977
O-H,CC(=O)Oc1ccc([O])nc1 + [H],4.114
C-H,CC(=O)Oc1[c]nc(O)cc1 + [H],4.753

**CC(=O)Oc1ccc(S(C)(=O)=O)cn1**

bond,radicals formed,enthalpy of homolysis (eV)
C-C,[CH3] + CS(=O)(=O)c1ccc(O[C]=O)nc1,4.039
C-O,C[C]=O + CS(=O)(=O)c1ccc([O])nc1,3.593
C-O,CC([O])=O + CS(=O)(=O)c1cc[c]nc1,4.289
C-S,CC(=O)Oc1cc[c]cn1 + C[S](=O)=O,3.597
C-S,CC(=O)Oc1ccc([S](=O)=O)cn1 + [CH3],3.140
C-H,[CH2]C(=O)Oc1ccc(S(C)(=O)=O)cn1 + [H],4.276
C-H,CC(=O)Oc1[c]cc(S(C)(=O)=O)cn1 + [H],4.954
C-H,CC(=O)Oc1c[c]c(S(C)(=O)=O)cn1 + [H],4.964
C-H,[CH2]S(=O)(=O)c1ccc(OC(C)=O)nc1 + [H],4.531
C-H,CC(=O)Oc1ccc(S(C)(=O)=O)[c]n1 + [H],4.749

**CC(=O)Oc1ccc(S)nc1**

bond,radicals formed,enthalpy of homolysis (eV)
C-C,[CH3] + O=[C]Oc1ccc(S)nc1,4.087
C-O,C[C]=O + [O]c1ccc(S)nc1,3.185
C-O,CC([O])=O + Sc1cc[c]cn1,4.337
C-S,CC(=O)Oc1cc[c]nc1 + [SH],3.698
C-H,[CH2]C(=O)Oc1ccc(S)nc1 + [H],4.271
C-H,CC(=O)Oc1[c]cc(S)nc1 + [H],4.917
C-H,CC(=O)Oc1c[c]c(S)nc1 + [H],4.920
S-H,CC(=O)Oc1ccc([S])nc1 + [H],3.700
C-H,CC(=O)Oc1[c]nc(S)cc1 + [H],4.717

**CC(=O)c1ccc(Br)cn1**

bond,radicals formed,enthalpy of homolysis (eV)
C-C,[CH3] + O=[C]c1ccc(Br)cn1,3.859
C-C,C[C]=O + Brc1cc[c]nc1,4.104
C-Br,CC(=O)c1cc[c]cn1 + [Br],3.553
C-H,[CH2]C(=O)c1ccc(Br)cn1 + [H],4.146
C-H,CC(=O)c1[c]cc(Br)cn1 + [H],4.986
C-H,CC(=O)c1c[c]c(Br)cn1 + [H],4.921
C-H,CC(=O)c1ccc(Br)[c]n1 + [H],4.724

**CC(=O)c1ccc(C#N)cn1**

bond,radicals formed,enthalpy of homolysis (eV)
C-C,[CH3] + N#Cc1ccc([C]=O)nc1,3.884
C-C,C[C]=O + N#Cc1cc[c]nc1,4.074
C-C,CC(=O)c1cc[c]cn1 + [C]#N,5.736
C-H,[CH2]C(=O)c1ccc(C#N)cn1 + [H],4.141
C-H,CC(=O)c1[c]cc(C#N)cn1 + [H],5.018
C-H,CC(=O)c1c[c]c(C#N)cn1 + [H],4.941
C-H,CC(=O)c1ccc(C#N)[c]n1 + [H],4.731

**CC(=O)c1ccc(C(=O)O)cn1**

bond,radicals formed,enthalpy of homolysis (eV)
C-C,[CH3] + O=[C]c1ccc(C(=O)O)cn1,3.867
C-C,C[C]=O + O=C(O)c1cc[c]nc1,4.060
C-C,CC(=O)c1cc[c]cn1 + O=[C]O,4.608
C-O,CC(=O)c1ccc([C]=O)cn1 + [OH],4.777
C-H,[CH2]C(=O)c1ccc(C(=O)O)cn1 + [H],4.140
C-H,CC(=O)c1[c]cc(C(=O)O)cn1 + [H],5.006
C-H,CC(=O)c1c[c]c(C(=O)O)cn1 + [H],4.921
O-H,CC(=O)c1ccc(C([O])=O)cn1 + [H],4.802
C-H,CC(=O)c1ccc(C(=O)O)[c]n1 + [H],4.716